Geometry, calculated (gas phase, Å, at the energy minimum):

CC(C)(C)CC(=O)OCOC(F)(F)F, C8H13F3O3:

Rotational constants (GHz): 1.233, 0.371, 0.334

27
C8H13F3O3
C 2.329 1.883 -0.536
C 1.223 1.110 0.178
C -0.120 1.417 -0.481
C 1.183 1.520 1.647
C 1.560 -0.392 0.044
C 0.467 -1.276 0.565
O 0.238 -1.521 1.717
O -0.287 -1.779 -0.462
C -1.412 -2.521 -0.070
O -2.501 -1.661 0.227
C -3.279 -1.325 -0.818
F -2.596 -0.759 -1.813
F -4.191 -0.473 -0.392
F -3.904 -2.388 -1.339
H 2.357 1.636 -1.598
H 3.305 1.654 -0.106
H 2.162 2.957 -0.442
H -0.944 0.933 0.046
H -0.303 2.491 -0.467
H -0.140 1.079 -1.518
H 0.953 2.583 1.727
H 2.147 1.345 2.127
H 0.428 0.963 2.198
H 2.461 -0.607 0.619
H 1.737 -0.631 -1.003
H -1.656 -3.177 -0.899
H -1.215 -3.063 0.847

C(=C/N1C[C@]23CC[C@@H]2C[C@H]13)/c1cnno1, C11H13N3O:

Rotational constants (GHz): 1.329, 0.360, 0.310

28
C11H13N3O
C 0.773 0.143 2.682
C -0.069 0.853 1.894
N -0.787 0.479 0.798
C -0.388 -0.480 -0.255
C -1.147 0.346 -1.320
C -1.486 -0.439 -2.619
C -0.077 0.093 -3.129
C -0.349 1.278 -2.152
C 0.021 2.139 -0.908
C -1.230 1.467 -0.180
C 1.095 -1.258 2.627
C 2.074 -1.976 3.255
N 1.914 -3.286 2.897
N 0.938 -3.424 2.124
O 0.357 -2.116 1.918
H 1.241 0.682 3.491
H -0.236 1.888 2.171
H -0.803 -1.472 -0.099
H 0.697 -0.560 -0.376
H -1.622 -1.515 -2.526
H -2.295 -0.001 -3.201
H 0.033 0.307 -4.189
H 0.721 -0.568 -2.797
H -1.092 1.886 -2.678
H 0.939 1.872 -0.387
H -0.011 3.216 -1.059
H -2.069 2.097 0.107
H 2.859 -1.652 3.911